Effects of one substituent (computed, gas phase, 298.15 K, from a machine-learned potential, ±2 kJ/mol)

Bond dissociation enthalpy:

| substituent | molecule | product | bond dissociation enthalpy (kJ/mol) |
| --- | --- | --- | --- |
| trifluoromethyl | CC(C)(C)C(NC(F)(F)F)C(=O)O | CC(C)(C)C([C]=O)NC(F)(F)F + [OH] | 457 |
| isopropenyl | C=C(C)NC(C(=O)O)C(C)(C)C | C=C(C)NC([C]=O)C(C)(C)C + [OH] | 454 |
| 2-oxopropyl | CC(=O)CNC(C(=O)O)C(C)(C)C | CC(=O)CNC([C]=O)C(C)(C)C + [OH] | 453 |
| H | CC(C)(C)C(N)C(=O)O | CC(C)(C)C(N)[C]=O + [OH] | 452 |
| 2-hydroxyethyl | CC(C)(C)C(NCCO)C(=O)O | CC(C)(C)C([C]=O)NCCO + [OH] | 450 |
| dimethylamino | CN(C)NC(C(=O)O)C(C)(C)C | CN(C)NC([C]=O)C(C)(C)C + [OH] | 453 |

| substituent | molecule | product | bond dissociation enthalpy (kJ/mol) |
| --- | --- | --- | --- |
| cyano | N#CCC(=O)OC(=O)CC#N | N#CC[C]=O + N#CCC([O])=O | 383 |
| hydroxy | N#CCC(=O)OC(=O)CO | N#CCC([O])=O + O=[C]CO | 382 |
| dihydroxyboryl | N#CCC(=O)OC(=O)CB(O)O | N#CCC([O])=O + O=[C]CB(O)O | 382 |
| 2-thienyl | N#CCC(=O)OC(=O)Cc1cccs1 | N#CCC([O])=O + O=[C]Cc1cccs1 | 390 |
| dimethylphosphino | CP(C)CC(=O)OC(=O)CC#N | CP(C)C[C]=O + N#CCC([O])=O | 387 |
| H | CC(=O)OC(=O)CC#N | C[C]=O + N#CCC([O])=O | 388 |
| 4-chlorophenyl | N#CCC(=O)OC(=O)Cc1ccc(Cl)cc1 | N#CCC([O])=O + O=[C]Cc1ccc(Cl)cc1 | 389 |
| aminomethyl | N#CCC(=O)OC(=O)CCN | N#CCC([O])=O + NCC[C]=O | 389 |

Deprotonation enthalpy:

| substituent | molecule | product | deprotonation enthalpy (kJ/mol) |
| --- | --- | --- | --- |
| amino | CC(O)(C#N)CN | CC([O-])(C#N)CN | 1478 |
| nitro | CC(O)(C#N)C[N+](=O)[O-] | CC([O-])(C#N)C[N+](=O)[O-] | 1431 |
| phenyl | CC(O)(C#N)Cc1ccccc1 | CC([O-])(C#N)Cc1ccccc1 | 1476 |
| phenoxy | CC(O)(C#N)COc1ccccc1 | CC([O-])(C#N)COc1ccccc1 | 1465 |
| isopropyl | CC(C)CC(C)(O)C#N | CC(C)CC(C)([O-])C#N | 1478 |
| ethynyl | C#CCC(C)(O)C#N | C#CCC(C)([O-])C#N | 1471 |
| H | CC(C)(O)C#N | CC(C)([O-])C#N | 1491 |
| chloro | CC(O)(C#N)CCl | CC([O-])(C#N)CCl | 1453 |